A distorted molecule, computed positions (Å) and forces (kcal/mol/Å, ±0.2). Atoms in the order of the SMILES, hydrogens last

## N#Cc1ccc(CC(=O)SCC(N)=O)cc1

Energy above the relaxed shape: 5.5 kcal/mol

N1: at (2.406, 3.416, -3.940); force (0.0, 0.1, -0.1)
C2: at (1.825, 2.569, -3.406); force (-0.2, -0.3, 0.2)
C3: at (1.106, 1.519, -2.742); force (0.5, 0.4, -0.1)
C4: at (1.771, 0.351, -2.368); force (-0.6, 0.6, -0.2)
C5: at (1.068, -0.661, -1.730); force (-0.3, -0.5, 0.1)
C6: at (-0.293, -0.524, -1.466); force (-0.2, 0.7, -0.2)
C7: at (-1.042, -1.612, -0.739); force (1.6, 0.2, 0.1)
C8: at (-1.180, -1.235, 0.725); force (-1.9, 1.7, 6.0)
O9: at (-1.936, -0.369, 1.106); force (-0.6, 0.1, 0.0)
S10: at (-0.103, -2.143, 1.776); force (3.5, -5.5, 6.2)
C11: at (-0.486, -1.462, 3.433); force (-44.0, 94.8, -87.1)
C12: at (0.310, -0.149, 3.640); force (2.3, -19.1, 11.2)
N13: at (-0.185, 0.975, 3.071); force (-3.7, -6.5, -1.5)
O14: at (1.315, -0.180, 4.322); force (2.6, 4.7, -0.3)
C15: at (-0.948, 0.651, -1.839); force (0.2, -0.6, 0.4)
C16: at (-0.257, 1.670, -2.475); force (0.5, -0.6, 0.0)
H17: at (2.824, 0.243, -2.577); force (0.3, 0.0, 0.0)
H18: at (1.583, -1.566, -1.436); force (0.0, -0.1, 0.1)
H19: at (-0.524, -2.563, -0.837); force (0.1, -0.5, -0.1)
H20: at (-2.051, -1.714, -1.136); force (-0.3, -0.1, 0.2)
H21: at (-1.577, -1.207, 3.380); force (19.5, -11.3, 6.7)
H22: at (-0.247, -2.143, 4.123); force (20.6, -57.4, 58.7)
H23: at (0.363, 1.814, 3.137); force (0.5, -1.3, 0.1)
H24: at (-0.956, 0.920, 2.427); force (-0.3, 0.2, -0.2)
H25: at (-2.001, 0.767, -1.623); force (0.0, -0.1, -0.1)
H26: at (-0.762, 2.577, -2.769); force (-0.2, 0.5, -0.1)

Bond to hydrogen, length, relaxed length, force on H away from its neighbour:
C4–H17 1.079 1.079 0.3
C5–H18 1.082 1.082 0.1
C7–H19 1.087 1.087 0.5
C7–H20 1.089 1.089 0.2
C11–H21 1.122 1.088 -21.9
C11–H22 0.998 1.085 84.6
N13–H23 1.004 1.004 -0.8
N13–H24 1.006 1.006 0.3
C15–H25 1.081 1.081 0.0
C16–H26 1.079 1.079 0.5